# Isomers (computed, gas phase, 298.15 K, machine-learned potential, ±1.3 kJ/mol)

## C15H14ClFN2O2S

isomer: relative enthalpy (kJ/mol)
Cc1cccc(O[C@@H]2[C@H](Oc3cc(F)ncn3)CS[C@H]2Cl)c1: 0.0
Cc1cccc(O[C@H]2[C@H](Oc3cc(F)ncn3)CS[C@@H]2Cl)c1: 0.1
Cc1cccc(O[C@H]2[C@H](Oc3cc(F)ncn3)CS[C@H]2Cl)c1: 5.5
Cc1cccc(O[C@H]2[C@@H](Oc3cc(F)ncn3)CS[C@H]2Cl)c1: 8.6

## C12H18F3NO2

C[C@]1(NC(=O)[C@@H]2CCCC[C@H]2C(F)(F)F)C[C@@H]1O: 0.0
C[C@]1(NC(=O)[C@@H]2CCCC[C@H]2C(F)(F)F)C[C@H]1O: 1.6
C[C@]1(NC(=O)[C@H]2CCCC[C@H]2C(F)(F)F)C[C@H]1O: 4.1
C[C@]1(NC(=O)[C@H]2CCCC[C@H]2C(F)(F)F)C[C@@H]1O: 6.8